# Calculated enthalpies of isomers (isolated molecules, 298.15 K)

## C11H15NS (±2 kJ/mol)

isomer	enthalpy above the lowest of these (kJ/mol)
CC(C)(C)C(=S)Cc1ccncc1	18.3
C/N=C(/CSC)c1ccc(C)cc1	17.4
C=C(C)CSCc1ccc(N)cc1	0.0

## C13H13N3O (±1.1 kJ/mol)

isomer	enthalpy above the lowest of these (kJ/mol)
CO/C(CCC#N)=N\Cc1ccc(C#N)cc1	10.5
CO/C(CCC#N)=N/Cc1ccc(C#N)cc1	0.0

## C12H18F3N4O2P (±1.3 kJ/mol)

isomer	enthalpy above the lowest of these (kJ/mol)
CCCC[P@](C)c1c(O[C@H](O)CN)nnn1C#CC(F)(F)F	2.1
CCCC[P@](C)c1c(O[C@@H](O)CN)nnn1C#CC(F)(F)F	0.0

## C5H6ClNO (±0.8 kJ/mol)

isomer	enthalpy above the lowest of these (kJ/mol)
N#C/C=C(/O)CCCl	6.7
N#C/C=C(\O)CCCl	0.0

## C6H11F3N2 (±0.9 kJ/mol)

isomer	enthalpy above the lowest of these (kJ/mol)
N[C@H]1CCC[C@H](C(F)(F)F)N1	5.6
N[C@H]1CCC[C@@H](C(F)(F)F)N1	0.0

## C8H10N2O3S (±1 kJ/mol)

isomer	enthalpy above the lowest of these (kJ/mol)
NC(=O)[C@H](O)[C@@H]1C[C@@H](O)c2csnc21	12.1
NC(=O)[C@H](O)[C@@H]1C[C@H](O)c2csnc21	8.8
NC(=O)[C@H](O)[C@H]1C[C@H](O)c2csnc21	8.8
NC(=O)[C@H](O)[C@H]1C[C@@H](O)c2csnc21	0.0

## C17H28N2O3 (±1.3 kJ/mol)

isomer	enthalpy above the lowest of these (kJ/mol)
CCCO[C@]12CCC[C@H](/C=N\[C@@H]3CN[C@H](C(C)=O)OC3)[C@@H]1C2	107.4
CCCO[C@]12CCC[C@H](/C=N\[C@@H]3CN[C@H](C(C)=O)OC3)[C@H]1C2	0.0

## C12H23NO4S (±1.2 kJ/mol)

isomer	enthalpy above the lowest of these (kJ/mol)
C[C@H](O[C@H]1CCCO[C@H]2CCCC[C@H]21)S(N)(=O)=O	11.8
C[C@H](O[C@H]1CCCO[C@@H]2CCCC[C@H]21)S(N)(=O)=O	3.3
C[C@H](O[C@H]1CCCO[C@H]2CCCC[C@@H]21)S(N)(=O)=O	0.7
C[C@H](O[C@@H]1CCCO[C@H]2CCCC[C@H]12)S(N)(=O)=O	0.0